# Calculated geometry (gas phase, Å, at the energy minimum)

## CS(=O)(=O)CCc1snc(CC(=O)O)c1S(N)(=O)=O, C8H12N2O6S3

Rotational constants (GHz): 0.619, 0.161, 0.139

31
C8H12N2O6S3
C 4.2445 0.6727 2.6003
S 3.6845 -0.4986 1.4060
O 3.9404 -1.8172 1.9122
O 4.1998 -0.1183 0.1229
C 1.9224 -0.2566 1.3838
C 1.3390 -1.1100 0.2573
C -0.1583 -1.1018 0.2761
S -1.0343 -2.3549 1.0208
N -2.5254 -1.7467 0.7022
C -2.4130 -0.6135 0.0383
C -3.6740 0.0979 -0.3374
C -3.8747 0.2135 -1.8238
O -3.1360 -0.2148 -2.6772
O -5.0145 0.8521 -2.1071
C -1.0701 -0.1984 -0.2270
S -0.6267 1.2571 -1.1111
N -0.4065 0.8328 -2.6609
O 0.6447 1.6862 -0.6272
O -1.7664 2.1116 -1.0694
H 5.3222 0.5382 2.6590
H 3.7852 0.4537 3.5601
H 4.0051 1.6750 2.2571
H 1.7219 0.7978 1.2069
H 1.5438 -0.5642 2.3583
H 1.7099 -0.7306 -0.6928
H 1.6911 -2.1370 0.3655
H -3.6945 1.1077 0.0688
H -4.5164 -0.4526 0.0785
H -5.0768 0.9012 -3.0698
H -1.2257 0.3816 -3.0550
H 0.4588 0.3362 -2.8153

## CS(=O)(=O)CCn1cnc(OCN)n1, C6H12N4O3S

Rotational constants (GHz): 1.933, 0.218, 0.212

26
C6H12N4O3S
C -3.0027 -1.6521 -3.0466
S -1.2917 -1.2421 -3.1687
O -1.1529 -0.1403 -4.0751
O -0.5511 -2.4502 -3.3930
C -0.8921 -0.6637 -1.5369
C 0.5719 -0.2460 -1.5114
N 0.9454 0.1631 -0.1786
C 1.9159 -0.2993 0.6122
N 1.9343 0.3595 1.7610
C 0.9161 1.2437 1.5975
O 0.5509 2.1385 2.5099
C 1.3730 2.1665 3.7097
N 1.2155 1.0639 4.5854
N 0.2755 1.1718 0.4414
H -3.1303 -2.4419 -2.3120
H -3.2918 -2.0039 -4.0342
H -3.5657 -0.7613 -2.7833
H -1.5327 0.1836 -1.3006
H -1.0786 -1.4811 -0.8414
H 1.2139 -1.0779 -1.7948
H 0.7357 0.5787 -2.2023
H 2.5781 -1.0977 0.3239
H 2.4125 2.2380 3.4013
H 1.0566 3.0827 4.1955
H 0.2598 0.9568 4.8903
H 1.5346 0.2107 4.1508

## CS(=O)(=O)CN(B(O)O)c1cccc(CCCc2nc[nH]n2)c1, C13H19BN4O4S

Rotational constants (GHz): 0.303, 0.214, 0.141

42
C13H19BN4O4S
C -0.7643 0.7586 -2.5446
S -0.1104 2.3224 -2.0677
O 1.2295 2.4467 -2.5741
O -1.0769 3.3407 -2.4023
C -0.0059 2.2221 -0.2767
N -1.2641 1.9365 0.3589
B -2.1942 3.0112 0.6767
O -3.1579 2.8499 1.6291
O -2.1131 4.2215 0.0731
C -1.4859 0.6011 0.7895
C -2.7223 -0.0073 0.5576
C -2.9341 -1.3183 0.9655
C -1.9132 -2.0432 1.5712
C -0.6735 -1.4522 1.8081
C 0.4566 -2.2324 2.4366
C 1.7748 -2.0654 1.6797
C 1.6873 -2.5536 0.2239
C 2.4770 -1.7022 -0.7060
N 2.1145 -0.4127 -0.9908
C 3.0529 -0.0127 -1.8274
N 3.9292 -1.0047 -2.0278
N 3.5773 -2.1034 -1.3159
C -0.4841 -0.1232 1.4328
H -0.8290 0.7818 -3.6302
H -0.0737 -0.0096 -2.2041
H -1.7494 0.6386 -2.1029
H 0.3926 3.1986 0.0047
H 0.7419 1.4528 -0.0921
H -3.1010 2.0124 2.0906
H -1.7061 4.1865 -0.8019
H -3.5014 0.5439 0.0478
H -3.8915 -1.7852 0.7813
H -2.0767 -3.0745 1.8547
H 0.1789 -3.2878 2.4719
H 0.5948 -1.9096 3.4711
H 2.0593 -1.0133 1.6847
H 2.5697 -2.5993 2.2007
H 0.6469 -2.5183 -0.1048
H 2.0270 -3.5839 0.1373
H 3.1049 0.9538 -2.2998
H 4.7481 -1.0205 -2.6072
H 0.4656 0.3543 1.6286